Computed proton affinities (isolated molecules, 298.15 K, ±0.4 kcal/mol)

**CC(S)CCN**

ion formed: atom | proton affinity (kcal/mol)
- CC(S)CC[NH3+]: N | 224.4

**CC(S)CF**

- CC([SH2+])CF: S | 187.8